# Geometry and vibrations (computed, gas phase, Å, at the energy minimum)

## COc1ccc([C@H]2C=C2CCO)cc1, C12H14O2

Vibrational wavenumbers, cm⁻¹: 30, 40, 63, 85, 133, 146, 167, 218, 252, 272, 318, 343, 386, 399, 427, 451, 460, 533, 556, 597, 647, 677, 706, 747, 763, 828, 842, 855, 871, 913, 950, 969, 981, 1023, 1027, 1060, 1078, 1084, 1101, 1126, 1149, 1183, 1192, 1213, 1226, 1242, 1258, 1283, 1311, 1335, 1356, 1386, 1406, 1421, 1454, 1466, 1480, 1506, 1508, 1518, 1552, 1626, 1662, 1830, 3020, 3022, 3028, 3073, 3088, 3092, 3106, 3158, 3168, 3171, 3203, 3217, 3272, 3783
Zero-point energy: 610.6 kJ/mol
Entropy at 298.15 K (vibrations below 60 cm^-1 counted as 60): 485.6 J/(mol K)
Rotational constants (GHz): 1.403, 0.377, 0.346

28
COc1ccc([C@H]2C=C2CCO)cc1
C 2.036 -0.852 -4.031
O 0.832 -0.246 -3.608
C 0.749 0.108 -2.297
C 1.769 -0.062 -1.366
C 1.566 0.336 -0.045
C 0.367 0.903 0.373
C 0.168 1.280 1.804
C -1.037 2.067 2.244
C -1.062 0.809 2.548
C -1.692 -0.410 3.096
C -1.471 -1.615 2.188
O -2.104 -1.476 0.932
C -0.640 1.077 -0.583
C -0.458 0.683 -1.898
H 2.223 -1.780 -3.487
H 2.886 -0.180 -3.901
H 1.907 -1.072 -5.085
H 2.714 -0.501 -1.648
H 2.365 0.198 0.673
H 1.099 1.387 2.357
H -1.506 3.034 2.230
H -2.759 -0.246 3.245
H -1.245 -0.627 4.071
H -0.398 -1.788 2.068
H -1.906 -2.498 2.652
H -1.582 -0.871 0.395
H -1.581 1.526 -0.289
H -1.237 0.816 -2.636

## COc1ccc([C@H]2C=C2CF)cc1, C11H11FO

Vibrational wavenumbers, cm⁻¹: 29, 42, 77, 102, 148, 170, 200, 244, 271, 315, 340, 411, 425, 456, 506, 564, 601, 648, 706, 739, 757, 783, 826, 843, 853, 948, 981, 983, 1006, 1024, 1028, 1062, 1080, 1084, 1125, 1152, 1183, 1193, 1213, 1256, 1272, 1282, 1314, 1336, 1390, 1414, 1458, 1480, 1499, 1506, 1518, 1554, 1629, 1664, 1839, 3018, 3051, 3082, 3085, 3097, 3157, 3168, 3174, 3203, 3218, 3288
Zero-point energy: 502.9 kJ/mol
Entropy at 298.15 K (vibrations below 60 cm^-1 counted as 60): 460.1 J/(mol K)
Rotational constants (GHz): 2.273, 0.327, 0.308

24
COc1ccc([C@H]2C=C2CF)cc1
C 0.396 -4.271 0.899
O 0.990 -3.052 1.297
C 0.421 -1.910 0.823
C -0.703 -1.870 0.006
C -1.197 -0.636 -0.419
C -0.598 0.559 -0.045
C -1.149 1.857 -0.531
C -0.963 3.133 0.247
C -0.235 3.021 -0.816
C 0.837 3.475 -1.709
F 1.408 4.647 -1.247
C 0.531 0.497 0.779
C 1.037 -0.717 1.208
H 0.983 -5.056 1.364
H -0.638 -4.338 1.242
H 0.425 -4.388 -0.186
H -1.200 -2.776 -0.307
H -2.073 -0.614 -1.055
H -2.043 1.747 -1.140
H -1.225 3.672 1.138
H 1.617 2.715 -1.770
H 0.449 3.660 -2.712
H 1.018 1.413 1.090
H 1.909 -0.769 1.844

## COc1ccc([C@H]2C=C2N(C)C)cc1, C12H15NO

Vibrational wavenumbers, cm⁻¹: 24, 43, 58, 86, 139, 158, 174, 196, 218, 244, 249, 282, 329, 375, 394, 424, 436, 463, 524, 568, 603, 639, 656, 674, 745, 754, 825, 841, 852, 902, 947, 981, 994, 1027, 1058, 1065, 1081, 1086, 1124, 1129, 1174, 1182, 1183, 1190, 1213, 1251, 1276, 1294, 1310, 1335, 1355, 1387, 1446, 1455, 1468, 1479, 1490, 1501, 1506, 1508, 1518, 1524, 1551, 1629, 1663, 1850, 2992, 2994, 3018, 3044, 3085, 3090, 3092, 3140, 3147, 3155, 3167, 3173, 3201, 3216, 3299
Zero-point energy: 639.5 kJ/mol
Entropy at 298.15 K (vibrations below 60 cm^-1 counted as 60): 496.3 J/(mol K)
Rotational constants (GHz): 1.735, 0.313, 0.302

29
COc1ccc([C@H]2C=C2N(C)C)cc1
C 4.270 2.193 1.404
O 3.565 0.990 1.629
C 2.544 0.710 0.770
C 1.855 -0.481 1.011
C 0.801 -0.852 0.197
C 0.400 -0.051 -0.879
C -0.756 -0.422 -1.752
C -1.216 -1.860 -1.918
C -1.956 -1.086 -1.177
N -3.042 -0.846 -0.402
C -3.747 -2.022 0.068
C -2.924 0.231 0.564
C 1.099 1.126 -1.107
C 2.167 1.517 -0.297
H 3.609 3.058 1.477
H 5.026 2.248 2.181
H 4.754 2.191 0.426
H 2.167 -1.099 1.842
H 0.277 -1.780 0.388
H -0.897 0.273 -2.582
H -0.994 -2.805 -2.372
H -4.732 -1.732 0.430
H -3.867 -2.720 -0.758
H -3.207 -2.524 0.879
H -2.390 -0.086 1.467
H -3.918 0.572 0.846
H -2.380 1.056 0.113
H 0.811 1.761 -1.936
H 2.685 2.439 -0.511

## COc1ccc([C@H]2C=C2S)cc1, C10H10OS

Vibrational wavenumbers, cm⁻¹: 27, 53, 88, 128, 157, 180, 241, 264, 294, 336, 379, 422, 452, 476, 530, 571, 608, 648, 674, 741, 752, 824, 841, 849, 897, 946, 949, 979, 1004, 1028, 1062, 1084, 1126, 1166, 1183, 1192, 1213, 1262, 1282, 1314, 1337, 1389, 1457, 1479, 1506, 1518, 1554, 1629, 1664, 1753, 2711, 3020, 3075, 3088, 3158, 3169, 3178, 3204, 3218, 3295
Zero-point energy: 446.4 kJ/mol
Entropy at 298.15 K (vibrations below 60 cm^-1 counted as 60): 449.8 J/(mol K)
Rotational constants (GHz): 2.326, 0.349, 0.333

22
COc1ccc([C@H]2C=C2S)cc1
C -3.044 2.390 1.039
O -1.802 2.516 0.377
C -1.091 1.371 0.185
C 0.137 1.521 -0.465
C 0.932 0.418 -0.710
C 0.531 -0.864 -0.316
C 1.371 -2.066 -0.580
C 2.267 -2.153 -1.792
C 2.867 -1.959 -0.657
S 4.301 -1.621 0.222
C -0.688 -0.994 0.335
C -1.506 0.108 0.589
H -3.727 1.749 0.479
H -2.915 1.988 2.046
H -3.455 3.391 1.099
H 0.444 2.512 -0.767
H 1.882 0.546 -1.213
H 0.950 -2.986 -0.180
H 2.292 -2.223 -2.862
H 3.724 -1.629 1.428
H -1.018 -1.976 0.652
H -2.449 -0.037 1.092

## CP(C)C1=C[C@H]1C(F)(F)F, C6H8F3P

Vibrational wavenumbers, cm⁻¹: 38, 43, 75, 132, 180, 191, 200, 238, 252, 282, 394, 420, 462, 525, 544, 639, 684, 694, 716, 734, 832, 848, 892, 922, 930, 973, 1002, 1059, 1174, 1175, 1185, 1315, 1319, 1334, 1400, 1466, 1470, 1477, 1481, 1747, 3036, 3039, 3111, 3129, 3131, 3132, 3136, 3298
Zero-point energy: 337.7 kJ/mol
Entropy at 298.15 K (vibrations below 60 cm^-1 counted as 60): 442.6 J/(mol K)
Rotational constants (GHz): 2.183, 0.688, 0.616

18
CP(C)C1=C[C@H]1C(F)(F)F
C -1.080 1.674 -0.193
P -0.792 0.659 1.309
C -2.236 -0.470 1.246
C 0.451 -0.442 0.659
C 1.009 -1.605 0.486
C 1.832 -0.448 0.048
C 1.987 -0.129 -1.408
F 3.038 -0.765 -1.947
F 0.910 -0.466 -2.125
F 2.195 1.185 -1.601
H -1.899 2.364 0.010
H -1.325 1.063 -1.060
H -0.187 2.258 -0.408
H -2.355 -0.919 0.261
H -3.134 0.091 1.500
H -2.108 -1.257 1.989
H 0.999 -2.670 0.612
H 2.696 -0.123 0.621

## CP(C)C1=C[C@H]1CCO, C7H13OP

Vibrational wavenumbers, cm⁻¹: 32, 48, 81, 118, 143, 181, 192, 200, 255, 278, 343, 358, 389, 477, 519, 530, 689, 709, 736, 818, 831, 878, 896, 919, 931, 962, 971, 1020, 1064, 1106, 1109, 1199, 1217, 1242, 1317, 1331, 1351, 1369, 1409, 1428, 1465, 1468, 1471, 1476, 1480, 1521, 1730, 2990, 3022, 3033, 3036, 3058, 3079, 3094, 3126, 3127, 3130, 3133, 3273, 3784
Zero-point energy: 485.4 kJ/mol
Entropy at 298.15 K (vibrations below 60 cm^-1 counted as 60): 448.4 J/(mol K)
Rotational constants (GHz): 2.076, 0.864, 0.722

22
CP(C)C1=C[C@H]1CCO
C 0.648 0.159 2.415
P 1.182 0.807 0.782
C 1.233 2.607 1.118
C -0.363 0.686 -0.089
C -1.343 1.172 -0.797
C -1.325 -0.320 -0.708
C -0.945 -1.184 -1.891
C -0.154 -2.424 -1.503
O 1.208 -2.157 -1.209
H 1.485 0.221 3.110
H -0.199 0.714 2.817
H 0.373 -0.890 2.310
H 1.372 3.142 0.180
H 2.083 2.827 1.764
H 0.317 2.950 1.597
H -1.818 2.029 -1.237
H -2.028 -0.800 -0.028
H -1.860 -1.503 -2.399
H -0.359 -0.603 -2.606
H -0.642 -2.920 -0.655
H -0.135 -3.132 -2.330
H 1.270 -1.383 -0.642